# Effects of one substituent, computed (gas phase, 298.15 K, ±0.6 kcal/mol)

## Deprotonation enthalpy

substituent: molecule; product; deprotonation enthalpy (kcal/mol)
- methylthio: CSCOC(=O)NCCc1ccccc1; CSCOC(=O)[N-]CCc1ccccc1; 351.3
- cyano: N#CCOC(=O)NCCc1ccccc1; N#CCOC(=O)[N-]CCc1ccccc1; 347.2
- methoxy: COCOC(=O)NCCc1ccccc1; COCOC(=O)[N-]CCc1ccccc1; 352.8
- methyl: CCOC(=O)NCCc1ccccc1; CCOC(=O)[N-]CCc1ccccc1; 358.0
- mercapto: O=C(NCCc1ccccc1)OCS; O=C([N-]CCc1ccccc1)OCS; 352.0
- trifluoromethyl: O=C(NCCc1ccccc1)OCC(F)(F)F; O=C([N-]CCc1ccccc1)OCC(F)(F)F; 349.7
- isopropyl: CC(C)COC(=O)NCCc1ccccc1; CC(C)COC(=O)[N-]CCc1ccccc1; 356.8
- acetoxy: CC(=O)OCOC(=O)NCCc1ccccc1; CC(=O)OCOC(=O)[N-]CCc1ccccc1; 351.7
- formyl: O=CCOC(=O)NCCc1ccccc1; O=CCOC(=O)[N-]CCc1ccccc1; 348.2
- aminomethyl: NCCOC(=O)NCCc1ccccc1; NCCOC(=O)[N-]CCc1ccccc1; 354.2
- methylsulfonyl: CS(=O)(=O)COC(=O)NCCc1ccccc1; CS(=O)(=O)COC(=O)[N-]CCc1ccccc1; 342.4
- carbamoyl: NC(=O)COC(=O)NCCc1ccccc1; NC(=O)COC(=O)[N-]CCc1ccccc1; 346.2
- hydroxymethyl: O=C(NCCc1ccccc1)OCCO; O=C([N-]CCc1ccccc1)OCCO; 348.4
- fluoro: O=C(NCCc1ccccc1)OCF; O=C([N-]CCc1ccccc1)OCF; 351.1
- carboxy: O=C(O)COC(=O)NCCc1ccccc1; O=C(O)COC(=O)[N-]CCc1ccccc1; 338.7
- nitro: O=C(NCCc1ccccc1)OC[N+](=O)[O-]; O=C([N-]CCc1ccccc1)OC[N+](=O)[O-]; 345.8
- H: COC(=O)NCCc1ccccc1; COC(=O)[N-]CCc1ccccc1; 357.8
- hydroxy: O=C(NCCc1ccccc1)OCO; O=C([N-]CCc1ccccc1)OCO; 351.1
- ethynyl: C#CCOC(=O)NCCc1ccccc1; C#CCOC(=O)[N-]CCc1ccccc1; 353.8
- ethyl: CCCOC(=O)NCCc1ccccc1; CCCOC(=O)[N-]CCc1ccccc1; 357.9

- formyl: COc1cccc(C(=O)NCC=O)c1; COc1cccc(C(=O)N[CH-]C=O)c1; 346.7
- acetyl: COc1cccc(C(=O)NCC(C)=O)c1; COc1cccc(C(=O)N[CH-]C(C)=O)c1; 349.3
- nitro: COc1cccc(C(=O)NC[N+](=O)[O-])c1; COc1cccc(C(=O)N[CH-][N+](=O)[O-])c1; 341.8
- methoxycarbonyl: COC(=O)CNC(=O)c1cccc(OC)c1; COC(=O)[CH-]NC(=O)c1cccc(OC)c1; 356.1
- cyano: COc1cccc(C(=O)NCC#N)c1; COc1cccc(C(=O)N[CH-]C#N)c1; 356.3
- carboxy: COc1cccc(C(=O)NCC(=O)O)c1; COc1cccc(C(=O)N[CH-]C(=O)O)c1; 353.0
- methylsulfonyl: COc1cccc(C(=O)NCS(C)(=O)=O)c1; COc1cccc(C(=O)N[CH-]S(C)(=O)=O)c1; 358.5
- carbamoyl: COc1cccc(C(=O)NCC(N)=O)c1; COc1cccc(C(=O)N[CH-]C(N)=O)c1; 358.8

## Hydrolysis of the C(=O)-O bond with O

substituent: molecule; product; reaction enthalpy (kcal/mol)
- vinyl: C=CCC(C=C)OC(C)=O; C=CCC(O)C=C + CC(=O)O; 2.6
- ethyl: C=CCC(CC)OC(C)=O; C=CCC(O)CC + CC(=O)O; 3.1
- fluoro: C=CCC(F)OC(C)=O; C=CCC(O)F + CC(=O)O; -1.2
- cyano: C=CCC(C#N)OC(C)=O; C=CCC(O)C#N + CC(=O)O; 1.1
- methyl: C=CCC(C)OC(C)=O; C=CCC(C)O + CC(=O)O; 2.8
- H: C=CCCOC(C)=O; C=CCCO + CC(=O)O; 3.2
- 4-aminophenyl: C=CCC(OC(C)=O)c1ccc(N)cc1; C=CCC(O)c1ccc(N)cc1 + CC(=O)O; 3.2